**Conformers of C=CO[C@@H](/C=C\C)CN (calculated, gas phase, atoms numbered as in the SMILES, hydrogens last, ±0.004 eV)**

| conformer | shape | relative energy (eV) |
| --- | --- | --- |
| 1 | C1-C2-O3-C4 -1°; C2-O3-C4-C5 76°; O3-C4-C5-C6 -139°; O3-C4-C8-N9 59°; C4-C8-N9-H21 -55° | 0.000 |
| 2 | C1-C2-O3-C4 -3°; C2-O3-C4-C5 73°; O3-C4-C5-C6 24°; O3-C4-C8-N9 -61°; C4-C8-N9-H21 60° | 0.057 |
| 3 | C1-C2-O3-C4 173°; C2-O3-C4-C5 69°; O3-C4-C5-C6 -128°; O3-C4-C8-N9 58°; C4-C8-N9-H21 -54° | 0.058 |
| 4 | C1-C2-O3-C4 1°; C2-O3-C4-C5 159°; O3-C4-C5-C6 -137°; O3-C4-C8-N9 174°; C4-C8-N9-H21 -64° | 0.073 |
| 5 | C1-C2-O3-C4 180°; C2-O3-C4-C5 68°; O3-C4-C5-C6 -139°; O3-C4-C8-N9 175°; C4-C8-N9-H21 69° | 0.073 |